Tautomeric equilibria, calculated (isolated molecules, 298.15 K, ±0.02 eV)

tautomer A	tautomer B	ΔH (A to B) (eV)	ΔG (A to B) (eV)	B at equilibrium (%)
OC=C(Cc1ccccc1)C(O)=NCS	O=CC(Cc1ccccc1)C(=O)NCS	-0.524	-0.550	>99
O=CC(Cc1ccccc1)C(O)=NCS	O=CC(Cc1ccccc1)C(=O)NCS	-0.593	-0.607	>99
O=C(NCS)C(=CO)Cc1ccccc1	O=CC(Cc1ccccc1)C(=O)NCS	0.051	0.036	20
O=CC(Cc1ccccc1)=C(O)NCS	O=CC(Cc1ccccc1)C(=O)NCS	-0.087	-0.115	99
O=CCC(=O)C(O)NCC(F)(F)F	O=CCC(O)C(=O)NCC(F)(F)F	-0.800	-0.791	>99
O=C(C=CO)C(O)NCC(F)(F)F	O=CCC(O)C(=O)NCC(F)(F)F	-0.707	-0.756	>99
O=C(NCC(F)(F)F)C(O)C=CO	O=CCC(O)C(=O)NCC(F)(F)F	-0.384	-0.401	>99
O=CCC(O)=C(O)NCC(F)(F)F	O=CCC(O)C(=O)NCC(F)(F)F	-1.146	-1.145	>99
O=C(C=CO)C(O)NCCO	O=CCC(O)C(=O)NCCO	-0.705	-0.714	>99
OC=CC(O)C(O)=NCCO	O=CCC(O)C(=O)NCCO	-0.898	-0.919	>99
O=CCC(=O)C(O)NCCO	O=CCC(O)C(=O)NCCO	-0.931	-0.876	>99
O=CCC(O)=C(O)NCCO	O=CCC(O)C(=O)NCCO	-1.124	-1.129	>99
C#CC(C)=C(O)O	C#CC(C)C(=O)O	-0.664	-0.653	>99
C#CCC(C=C(O)O)C(=O)O	C#CCC(CC(=O)O)C(=O)O	-0.992	-0.999	>99
C#CCC(CC(=O)O)=C(O)O	C#CCC(CC(=O)O)C(=O)O	-0.923	-0.921	>99
C#CCC(C=C(O)O)=C(O)O	C#CCC(CC(=O)O)C(=O)O	-1.886	-1.865	>99
C#CCC(CCc1ccccc1)=C(O)O	C#CCC(CCc1ccccc1)C(=O)O	-0.978	-0.981	>99